**Calculated reaction thermochemistry (gas phase, 298.15 K, from a machine-learned potential, ±0.03 eV)**

reaction	type	reaction enthalpy (eV)	ΔG (eV)
CCc1ccc(S)cn1 + O[N+](=O)[O-] (nitric acid) → CCc1ccc(S)c([N+](=O)[O-])n1 + O (water)	nitration of the aromatic ring with nitric acid	-1.182	-1.097
CCc1ccc(S)cn1 + ClCl (chlorine) → CC(Cl)c1ccc(S)cn1 + Cl (hydrogen chloride)	chlorination of a saturated carbon	-1.281	-1.256
CN(C)C1=CCCC1CCl + O (water) → CN(C)C1C(O)CCC1CCl	addition of water to the C=C bond	-0.175	0.362
CN(C)C1=CCCC1CCl + C (methane) → CC1CCC=C1N(C)C + CCl (chloromethane)	exchange of groups with methane	0.240	0.185